Computed reaction enthalpies from bond strengths (isolated molecules, 298.15 K, bond dissociation enthalpies in kcal/mol, ±0.6 kcal/mol)

CC(=O)NCC(=O)c1cccc(C2CC2)c1 + methane (C) → methylcyclopropane (CC1CC1) + CC(=O)NCC(=O)c1ccccc1
Broken: C-C in CC(=O)NCC(=O)c1cccc(C2CC2)c1 113.3, C-H in methane (C) 104.7
Formed: C-C in methylcyclopropane (CC1CC1) 98.5, C-H in CC(=O)NCC(=O)c1ccccc1 112.9
ΔH = 218.0 - 211.4 = 6.6 kcal/mol

CC(=O)NCC(=O)c1cccc(C=O)c1 + chlorine (ClCl) → hydrogen chloride (Cl) + O=Cc1cccc(C(=O)CNC(=O)CCl)c1
Broken: H-C in CC(=O)NCC(=O)c1cccc(C=O)c1 98.5, Cl-Cl in chlorine (ClCl) 57.8
Formed: H-Cl in hydrogen chloride (Cl) 103.0, C-Cl in O=Cc1cccc(C(=O)CNC(=O)CCl)c1 79.6
ΔH = 156.3 - 182.6 = -26.3 kcal/mol

CC(=O)NCC(=O)c1cccc(CN)c1 + hydrogen peroxide (OO) → NCc1cccc(O)c1 + CC(=O)NCC(=O)O
Broken: C-C in CC(=O)NCC(=O)c1cccc(CN)c1 101.4, O-O in hydrogen peroxide (OO) 50.1
Formed: C-O in NCc1cccc(O)c1 111.8, C-O in CC(=O)NCC(=O)O 110.7
ΔH = 151.5 - 222.5 = -71.0 kcal/mol